Calculated conformers (isolated molecules, atoms numbered as in the SMILES, hydrogens last, machine-learned potential, ±0.4 kJ/mol):

CS(=O)(=O)C[C@@H](O)CCN:

{"conformer": "1", "shape": "C1-S2-C5-C6 -71°; S2-C5-C6-O7 71°; C5-C6-O7-H17 163°; C5-C6-C8-C9 175°; C6-C8-C9-N10 64°; hydrogen bond O7-H···N10 1.91 Å", "relative_energy_kj_per_mol": 0.00}
{"conformer": "2", "shape": "C1-S2-C5-C6 73°; S2-C5-C6-O7 -59°; C5-C6-O7-H17 164°; C5-C6-C8-C9 173°; C6-C8-C9-N10 66°; hydrogen bond O7-H···N10 1.89 Å", "relative_energy_kj_per_mol": 3.61}
{"conformer": "3", "shape": "C1-S2-C5-C6 -74°; S2-C5-C6-O7 153°; C5-C6-O7-H17 164°; C5-C6-C8-C9 174°; C6-C8-C9-N10 63°; hydrogen bond O7-H···N10 1.93 Å", "relative_energy_kj_per_mol": 7.05}
{"conformer": "4", "shape": "C1-S2-C5-C6 -165°; S2-C5-C6-O7 176°; C5-C6-O7-H17 82°; C5-C6-C8-C9 -56°; C6-C8-C9-N10 -59°; hydrogen bond O7-H···N10 1.95 Å", "relative_energy_kj_per_mol": 8.05}
{"conformer": "5", "shape": "C1-S2-C5-C6 161°; S2-C5-C6-O7 -71°; C5-C6-O7-H17 57°; C5-C6-C8-C9 72°; C6-C8-C9-N10 -62°; hydrogen bond O7-H···O3 2.03 Å; hydrogen bond N10-H···O4 2.30 Å", "relative_energy_kj_per_mol": 11.18}

CS(=O)(=O)C[C@@H](O)CCc1ccccc1:

{"conformer": "1", "shape": "C1-S2-C5-C6 74°; S2-C5-C6-O7 72°; C5-C6-O7-H22 -57°; C5-C6-C8-C9 58°; C6-C8-C9-C10 47°; hydrogen bond O7-H···O4 2.02 Å", "relative_energy_kj_per_mol": 0.00}
{"conformer": "2", "shape": "C1-S2-C5-C6 -168°; S2-C5-C6-O7 74°; C5-C6-O7-H22 -56°; C5-C6-C8-C9 -178°; C6-C8-C9-C10 -62°; hydrogen bond O7-H···O4 2.02 Å", "relative_energy_kj_per_mol": 0.78}
{"conformer": "3", "shape": "C1-S2-C5-C6 -166°; S2-C5-C6-O7 75°; C5-C6-O7-H22 -57°; C5-C6-C8-C9 -75°; C6-C8-C9-C10 64°; hydrogen bond O7-H···O3 2.03 Å", "relative_energy_kj_per_mol": 2.10}
{"conformer": "4", "shape": "C1-S2-C5-C6 -173°; S2-C5-C6-O7 76°; C5-C6-O7-H22 -55°; C5-C6-C8-C9 84°; C6-C8-C9-C10 -64°; hydrogen bond O7-H···O4 2.07 Å", "relative_energy_kj_per_mol": 2.13}
{"conformer": "5", "shape": "C1-S2-C5-C6 -167°; S2-C5-C6-O7 75°; C5-C6-O7-H22 -58°; C5-C6-C8-C9 180°; C6-C8-C9-C10 -177°; hydrogen bond O7-H···O4 2.04 Å", "relative_energy_kj_per_mol": 3.21}

CS(=O)(=O)C[C@@H](O)CF:

{"conformer": "1", "shape": "C1-S2-C5-C6 77°; S2-C5-C6-O7 71°; C5-C6-O7-H16 -55°; C5-C6-C8-F9 64°; hydrogen bond O7-H···O3 1.99 Å", "relative_energy_kj_per_mol": 0.00}
{"conformer": "2", "shape": "C1-S2-C5-C6 -169°; S2-C5-C6-O7 74°; C5-C6-O7-H16 -56°; C5-C6-C8-F9 60°; hydrogen bond O7-H···O4 2.03 Å", "relative_energy_kj_per_mol": 1.82}
{"conformer": "3", "shape": "C1-S2-C5-C6 -90°; S2-C5-C6-O7 -64°; C5-C6-O7-H16 54°; C5-C6-C8-F9 51°; hydrogen bond O7-H···O4 1.99 Å", "relative_energy_kj_per_mol": 3.36}
{"conformer": "4", "shape": "C1-S2-C5-C6 -74°; S2-C5-C6-O7 73°; C5-C6-O7-H16 176°; C5-C6-C8-F9 -177°", "relative_energy_kj_per_mol": 3.59}
{"conformer": "5", "shape": "C1-S2-C5-C6 75°; S2-C5-C6-O7 69°; C5-C6-O7-H16 -52°; C5-C6-C8-F9 -49°; hydrogen bond O7-H···O4 1.98 Å", "relative_energy_kj_per_mol": 6.25}